## Conformers, computed (gas phase, atoms numbered as in the SMILES, hydrogens last, from a machine-learned potential, ±0.004 eV)

### CS(=O)(=O)[C@@H]1CCCC[C@@H]2CO[C@H](C(N)=O)[C@@H]21

| conformer | shape | energy above the lowest (eV) |
| --- | --- | --- |
| 1 | C1-S2-C5-C6 -86°; O12-C13-C14-N15 15°; C13-C14-N15-H34 -173° | 0.000 |
| 2 | C1-S2-C5-C6 -172°; O12-C13-C14-N15 142°; C13-C14-N15-H34 18°; hydrogen bond N15-H···O3 1.99 Å | 0.097 |
| 3 | C1-S2-C5-C6 -60°; O12-C13-C14-N15 138°; C13-C14-N15-H34 174°; hydrogen bond N15-H···O4 2.06 Å | 0.108 |
| 4 | C1-S2-C5-C6 -74°; O12-C13-C14-N15 20°; C13-C14-N15-H34 -171° | 0.114 |
| 5 | C1-S2-C5-C6 46°; O12-C13-C14-N15 0°; C13-C14-N15-H34 6° | 0.191 |

### CS(=O)(=O)[C@@H]1CCCC[C@@H]2CO[C@H](C(N)=O)[C@H]21

| conformer | shape | energy above the lowest (eV) |
| --- | --- | --- |
| 1 | C1-S2-C5-C6 73°; O12-C13-C14-N15 28°; C13-C14-N15-H34 178° | 0.000 |
| 2 | C1-S2-C5-C6 -64°; O12-C13-C14-N15 153°; C13-C14-N15-H34 171°; hydrogen bond N15-H···O4 1.98 Å | 0.074 |
| 3 | C1-S2-C5-C6 67°; O12-C13-C14-N15 157°; C13-C14-N15-H34 -176°; hydrogen bond N15-H···O4 2.01 Å | 0.084 |
| 4 | C1-S2-C5-C6 65°; O12-C13-C14-N15 30°; C13-C14-N15-H34 179° | 0.091 |

### CS(=O)(=O)C1CCCCCC1

| conformer | shape | energy above the lowest (eV) |
| --- | --- | --- |
| 1 | C1-S2-C5-C6 176° | 0.000 |
| 2 | C1-S2-C5-C6 65° | 0.008 |
| 3 | C1-S2-C5-C6 67° | 0.015 |
| 4 | C1-S2-C5-C6 -60° | 0.026 |
| 5 | C1-S2-C5-C6 -176° | 0.029 |

### CS(=O)(=O)[C@@H]1CCCCC[C@@H]2NCCC[C@@H]21

| conformer | shape | energy above the lowest (eV) |
| --- | --- | --- |
| 1 | C1-S2-C5-C6 -164°; C10 on C11 axial; C5 on C16 equatorial | 0.000 |
| 2 | C1-S2-C5-C6 -58°; C10 on C11 axial; C5 on C16 equatorial | 0.026 |
| 3 | C1-S2-C5-C6 73°; C10 on C11 axial; C5 on C16 equatorial | 0.037 |
| 4 | C1-S2-C5-C6 -68° | 0.243 |
| 5 | C1-S2-C5-C6 -180° | 0.256 |